Isomers of C8H12O4, computed (gas phase, 298.15 K, ±0.2 kcal/mol):

| isomer | relative enthalpy (kcal/mol) |
| --- | --- |
| C=CO[C@@H](/C=C/CO)CC(=O)O | 0.0 |
| C=CO[C@@H](/C=C\CO)CC(=O)O | 0.3 |